**Tautomeric equilibria (computed, gas phase, 298.15 K, machine-learned potential, ±0.5 kcal/mol)**

| tautomer A | tautomer B | ΔH (A to B) (kcal/mol) | ΔG (A to B) (kcal/mol) | B at equilibrium (%) |
| --- | --- | --- | --- | --- |
| C=C(O)CCCC=C(O)OC | COC(=O)CCCCC(C)=O | -38.7 | -38.4 | >99 |
| COC(O)=CCCCC(C)=O | COC(=O)CCCCC(C)=O | -23.7 | -24.3 | >99 |
| COC(O)=CCCC=C(C)O | COC(=O)CCCCC(C)=O | -38.1 | -37.5 | >99 |
| COC(=O)CCCC=C(C)O | COC(=O)CCCCC(C)=O | -8.6 | -8.8 | >99 |
| COC(O)=CCCCC(F)(F)F | COC(=O)CCCCC(F)(F)F | -25.5 | -25.7 | >99 |
| COC(O)=CCCCC1CC1 | COC(=O)CCCCC1CC1 | -25.9 | -26.4 | >99 |
| COC(O)=CCCCCO | COC(=O)CCCCCO | -25.1 | -25.4 | >99 |
| COC(O)=CCCCCl | COC(=O)CCCCCl | -28.3 | -28.1 | >99 |
| COC(O)=CCCCF | COC(=O)CCCCF | -25.7 | -25.7 | >99 |
| C=C(O)NCCCCC(=O)OC | COC(=O)CCCCNC(C)=O | -26.1 | -27.2 | >99 |
| C=C(O)NCCCC=C(O)OC | COC(=O)CCCCNC(C)=O | -51.6 | -51.5 | >99 |
| COC(O)=CCCCNC(C)=O | COC(=O)CCCCNC(C)=O | -22.4 | -23.3 | >99 |
| COC(O)=CCCCN=C(C)O | COC(=O)CCCCNC(C)=O | -37.1 | -38.0 | >99 |
| COC(O)=CCCCN[N+](=O)[O-] | COC(=O)CCCCN[N+](=O)[O-] | -25.5 | -24.9 | >99 |